Calculated conformers (gas phase, atoms numbered as in the SMILES, hydrogens last, ±0.1 kcal/mol)

O=[N+]([O-])c1ccc(CCCOC(F)(F)F)cc1

conformer,shape,ΔE (kcal/mol)
1,O1-N2-C4-C5 -1°; C6-C7-C8-C9 -80°; C7-C8-C9-C10 -60°; C8-C9-C10-O11 -60°; C9-C10-O11-C12 175°,0.00
2,O1-N2-C4-C5 -180°; C6-C7-C8-C9 -86°; C7-C8-C9-C10 180°; C8-C9-C10-O11 -63°; C9-C10-O11-C12 178°,0.84
3,O1-N2-C4-C5 180°; C6-C7-C8-C9 -97°; C7-C8-C9-C10 59°; C8-C9-C10-O11 54°; C9-C10-O11-C12 101°,1.00
4,O1-N2-C4-C5 -180°; C6-C7-C8-C9 69°; C7-C8-C9-C10 62°; C8-C9-C10-O11 178°; C9-C10-O11-C12 177°,1.49

O=C(N/C=N/O)c1nc(/C=N\O)c2ccnnc2n1

conformer,shape,ΔE (kcal/mol)
1,O1-C2-N3-C4 0°; C2-N3-C4-N5 180°; C4-N5-O6-H22 -180°; O1-C2-C7-N8 0°; N8-C9-C10-N11 0°; hydrogen bond O12-H···N8 1.73 Å,0.00
2,O1-C2-N3-C4 0°; C2-N3-C4-N5 180°; C4-N5-O6-H22 -180°; O1-C2-C7-N8 1°; N8-C9-C10-N11 126°,2.18
3,O1-C2-N3-C4 -1°; C2-N3-C4-N5 -179°; C4-N5-O6-H22 -179°; O1-C2-C7-N8 -179°; N8-C9-C10-N11 -124°,4.03

O=C(N/C=N\O)c1nc(/C=N/O)c2ccnnc2n1

conformer,shape,ΔE (kcal/mol)
1,O1-C2-N3-C4 0°; C2-N3-C4-N5 -180°; C4-N5-O6-H22 180°; O1-C2-C7-N8 0°; N8-C9-C10-N11 180°,0.00
2,O1-C2-N3-C4 0°; C2-N3-C4-N5 180°; C4-N5-O6-H22 -180°; O1-C2-C7-N8 180°; N8-C9-C10-N11 179°,1.87
3,O1-C2-N3-C4 0°; C2-N3-C4-N5 -179°; C4-N5-O6-H22 -180°; O1-C2-C7-N8 2°; N8-C9-C10-N11 3°,4.82
4,O1-C2-N3-C4 0°; C2-N3-C4-N5 179°; C4-N5-O6-H22 -180°; O1-C2-C7-N8 179°; N8-C9-C10-N11 -6°,5.39

O=C(N/C=N\O)c1nc(/C=N\O)c2ccnnc2n1

conformer,shape,ΔE (kcal/mol)
1,O1-C2-N3-C4 -1°; C2-N3-C4-N5 180°; C4-N5-O6-H22 180°; O1-C2-C7-N8 0°; N8-C9-C10-N11 125°,0.00
2,O1-C2-N3-C4 0°; C2-N3-C4-N5 -180°; C4-N5-O6-H22 180°; O1-C2-C7-N8 180°; N8-C9-C10-N11 -125°,1.64

CP(C)c1cn(C(N)=O)nn1

conformer,shape,ΔE (kcal/mol)
1,C1-P2-C4-C5 130°; C5-N6-C7-N8 180°; N6-C7-N8-H19 0°,0.00
2,C1-P2-C4-C5 -116°; C5-N6-C7-N8 180°; N6-C7-N8-H19 -1°,1.11

NCC#Cn1nc2cccc(F)c2n1

conformer,shape,ΔE (kcal/mol)
1,H15-N1-C2-C3 -59°,0.00
2,H15-N1-C2-C3 59°,1.39